Calculated geometry and vibrations of NC[C@H](CF)c1ccccc1, C9H12FN (gas phase, Å, at the energy minimum)

23
NC[C@H](CF)c1ccccc1
C -0.1945 -0.3796 0.0092
H -1.3558 1.4174 -0.2287
H -2.9613 -1.4351 2.5242
H 1.5888 0.9238 1.4750
N 2.2690 1.0827 0.7423
C -1.2822 0.4586 0.2683
C -2.1923 -1.1418 1.8240
H 2.3467 1.5570 -1.2778
C -0.1238 -1.6016 0.6764
H 0.8671 2.1263 -0.5102
H 2.8033 1.8984 1.0071
C 0.2869 0.1749 -2.3527
H -0.4292 0.9966 -2.3935
H -1.0389 -2.9324 2.0874
C -1.1132 -1.9821 1.5775
C 0.8847 0.0266 -0.9669
C 1.5951 1.3044 -0.5318
H 0.7189 -2.2549 0.4926
C -2.2742 0.0810 1.1663
H 1.6313 -0.7691 -1.0034
F 1.2881 0.4520 -3.2757
H -0.2058 -0.7453 -2.6639
H -3.1084 0.7422 1.3541

Frequencies (harmonic, cm-1): 36, 79, 103, 130, 193, 227, 260, 289, 327, 411, 421, 503, 551, 614, 628, 713, 772, 786, 848, 863, 902, 930, 973, 990, 1007, 1019, 1051, 1056, 1087, 1090, 1123, 1152, 1174, 1180, 1202, 1228, 1261, 1300, 1330, 1340, 1357, 1382, 1424, 1432, 1488, 1516, 1521, 1533, 1631, 1653, 1659, 2970, 3053, 3063, 3099, 3114, 3172, 3178, 3188, 3197, 3208, 3502, 3592
Zero-point energy: 123.1 kcal/mol
Entropy at 298.15 K (vibrations below 60 cm^-1 counted as 60): 422.7 J/(mol K)
Rotational constants (GHz): 1.826, 0.681, 0.612